## Electron affinities of radicals (computed, gas phase, 298.15 K, ±0.03 eV)

radical	anion	electron affinity (eV)
[O]Cc1nccc(Br)n1	[O-]Cc1nccc(Br)n1	2.330
[O]B(O)C1SCCC1OC#Cc1nncc2c([N+](=O)[O-])nccc12	O=[N+]([O-])c1nccc2c(C#COC3CCSC3B([O-])O)nncc12	4.263